## Computed torsional energies of C#CCC/C=N/C (isolated molecules, the rest relaxed at each angle, atoms numbered as in the SMILES, hydrogens last, machine-learned potential, ±0.1 kcal/mol)

C3-C4-C5-N6 angle (degrees): energy (kcal/mol)
-120: 0.0
-60: 1.0
0: 0.5
60: 1.0
120: 0.0
180: 1.4